Computed positions (Å), a relaxed molecule. Atoms in the order of the SMILES, hydrogens last

Positions:
O1 -1.260 -0.242 2.122
C2 -1.121 0.645 1.044
S3 -0.486 2.276 1.559
C4 -0.244 0.012 -0.002
C5 0.543 -1.095 0.281
C6 1.339 -1.620 -0.733
N7 1.395 -1.130 -1.972
C8 0.626 -0.066 -2.229
C9 -0.198 0.536 -1.291
H10 -1.636 0.250 2.857
H11 -2.092 0.886 0.602
H12 0.753 1.849 1.832
H13 0.529 -1.545 1.261
H14 1.963 -2.483 -0.536
H15 0.675 0.323 -3.238
H16 -0.786 1.403 -1.559

Bonds of each atom but hydrogen, with their lengths:
O1: C2 1.403, H10 0.961
C2: O1 1.403, S3 1.824, C4 1.505, H11 1.094
S3: C2 1.824, H12 1.339
C4: C2 1.505, C5 1.387, C9 1.392
C5: C4 1.387, C6 1.392, H13 1.078
C6: C5 1.392, N7 1.334, H14 1.083
N7: C6 1.334, C8 1.338
C8: N7 1.338, C9 1.386, H15 1.082
C9: C4 1.392, C8 1.386, H16 1.081

Aromatic bonds: C4:C5, C4:C9, C5:C6, C6:N7, N7:C8, C8:C9

SMILES: O[C@@H](S)c1ccncc1